Geometry, computed (isolated molecules, Å, at the energy minimum)

NC[C@@]1(C(=O)O)CO[C@H]2CCC[C@H]2C1, C10H17NO3

31
NC[C@@]1(C(=O)O)CO[C@H]2CCC[C@H]2C1 C10H17NO3
N 3.141 1.063 0.654
C 2.216 0.191 1.391
C 1.257 -0.549 0.452
C 1.989 -1.503 -0.502
O 1.520 -2.549 -0.870
O 3.172 -1.080 -0.957
C 0.243 -1.330 1.311
O -0.949 -0.588 1.485
C -1.684 -0.590 0.272
C -2.859 0.370 0.354
C -3.114 0.722 -1.109
C -1.700 0.939 -1.656
C -0.827 -0.103 -0.929
C 0.479 0.474 -0.405
H 2.659 1.881 0.305
H 3.882 1.390 1.258
H 2.816 -0.536 1.941
H 1.606 0.736 2.116
H 3.388 -0.216 -0.533
H 0.029 -2.291 0.838
H 0.647 -1.511 2.307
H -2.037 -1.610 0.083
H -2.539 1.258 0.904
H -3.717 -0.058 0.867
H -3.588 -0.121 -1.616
H -3.758 1.590 -1.237
H -1.641 0.851 -2.740
H -1.364 1.945 -1.392
H -0.605 -0.943 -1.587
H 0.243 1.334 0.230
H 1.095 0.832 -1.232

Rotational constants (GHz): 1.222, 0.464, 0.456

NC[C@@]1(C(=O)OC(N)=O)C[C@@H](CS(=O)(=O)c2ccccc2)CCN1, C15H21N3O5S

45
NC[C@@]1(C(=O)OC(N)=O)C[C@@H](CS(=O)(=O)c2ccccc2)CCN1 C15H21N3O5S
N -2.548 2.381 0.834
C -2.138 1.801 -0.443
C -1.866 0.292 -0.277
C -1.559 -0.258 -1.667
O -2.236 -1.038 -2.279
O -0.392 0.290 -2.123
C 0.223 0.028 -3.355
N -0.396 -0.850 -4.153
O 1.247 0.611 -3.582
C -0.660 0.070 0.653
C -0.463 -1.411 0.972
C 0.699 -1.659 1.926
S 2.325 -1.753 1.196
O 3.211 -2.138 2.257
O 2.222 -2.545 0.004
C 2.732 -0.103 0.724
C 3.090 0.813 1.711
C 3.367 2.122 1.342
C 3.290 2.500 0.003
C 2.945 1.573 -0.975
C 2.665 0.259 -0.615
C -1.758 -1.953 1.578
C -2.935 -1.710 0.637
N -3.084 -0.322 0.211
H -3.183 3.151 0.684
H -1.755 2.746 1.341
H -1.252 2.274 -0.869
H -2.962 1.910 -1.148
H -1.254 -1.287 -3.862
H 0.054 -1.058 -5.023
H -0.879 0.595 1.588
H 0.233 0.516 0.219
H -0.256 -1.964 0.049
H 0.617 -2.647 2.386
H 0.751 -0.920 2.728
H 3.165 0.493 2.741
H 3.651 2.844 2.094
H 3.508 3.521 -0.279
H 2.874 1.859 -2.014
H 2.395 -0.475 -1.359
H -1.939 -1.454 2.536
H -1.660 -3.022 1.778
H -3.869 -2.012 1.108
H -2.814 -2.326 -0.255
H -3.402 0.256 0.981

Rotational constants (GHz): 0.276, 0.194, 0.168